Conformers of C=Cc1ccc(C=O)[nH]1, calculated (gas phase, atoms numbered as in the SMILES, hydrogens last, machine-learned potential, ±0.1 kcal/mol)

conformer: shape, energy above the lowest (kcal/mol)
1: C1-C2-C3-C4 180°; C5-C6-C7-O8 -180°, 0.00
2: C1-C2-C3-C4 0°; C5-C6-C7-O8 -179°, 0.68
3: C1-C2-C3-C4 -179°; C5-C6-C7-O8 0°, 4.02
4: C1-C2-C3-C4 1°; C5-C6-C7-O8 0°, 4.66